Calculated bond dissociation enthalpies (gas phase, 298.15 K, some bonds left out, from a machine-learned potential, ±0.5 kcal/mol):

C#Cc1cc(C)cc(N)n1:

bond: radicals formed | bond dissociation enthalpy (kcal/mol)
C-C: [C]#C + Cc1c[c]nc(N)c1 | 133.6
C-H: [C]#Cc1cc(C)cc(N)n1 + hydrogen atom, [H] | 131.3
C-H: C#Cc1[c]c(C)cc(N)n1 + hydrogen atom, [H] | 115.0
C-H: C#Cc1cc(C)[c]c(N)n1 + hydrogen atom, [H] | 113.3
C-N: C#Cc1cc(C)c[c]n1 + amino radical, [NH2] | 105.3
C-C: C#Cc1c[c]cc(N)n1 + methyl radical, [CH3] | 103.9
N-H: C#Cc1cc(C)cc([NH])n1 + hydrogen atom, [H] | 95.5
C-H: C#Cc1cc([CH2])cc(N)n1 + hydrogen atom, [H] | 91.3

COCC1=CC1C(C)C:

C-H: COCC1=[C]C1C(C)C + hydrogen atom, [H] | 106.5
C-H: [CH2]C(C)C1C=C1COC + hydrogen atom, [H] | 102.1
C-H: COCC1=C[C]1C(C)C + hydrogen atom, [H] | 98.5
C-H: [CH2]OCC1=CC1C(C)C + hydrogen atom, [H] | 96.3
C-C: [CH2]OC + CC(C)C1[C]=C1 | 95.4
C-H: COCC1=CC1[C](C)C + hydrogen atom, [H] | 93.5
C-C: COCC1=C[CH]1 + isopropyl radical, C[CH]C | 88.1
C-C: C[CH]C1C=C1COC + methyl radical, [CH3] | 84.7
C-O: methyl radical, [CH3] + CC(C)C1C=C1C[O] | 84.0
C-H: CO[CH]C1=CC1C(C)C + hydrogen atom, [H] | 79.9
C-O: methoxy radical, C[O] + [CH2]C1=CC1C(C)C | 68.3

O=C(NC1CCC2CCCCCC2CNC1)C1CNC1:

N-H: O=C([N]C1CCC2CCCCCC2CNC1)C1CNC1 + hydrogen atom, [H] | 109.0
C-H: O=C(NC1[CH]CC2CCCCCC2CNC1)C1CNC1 + hydrogen atom, [H] | 99.4
C-N: O=[C]C1CNC1 + [NH]C1CCC2CCCCCC2CNC1 | 98.3
C-H: O=C(NC1C[CH]C2CCCCCC2CNC1)C1CNC1 + hydrogen atom, [H] | 97.6
C-H: O=C(NC1CCC2CCC[CH]CC2CNC1)C1CNC1 + hydrogen atom, [H] | 97.5
C-H: O=C(NC1CCC2CC[CH]CCC2CNC1)C1CNC1 + hydrogen atom, [H] | 97.4
C-H: O=C(NC1CCC2CCCC[CH]C2CNC1)C1CNC1 + hydrogen atom, [H] | 96.8
C-N: [NH]C(=O)C1CNC1 + [CH]1CCC2CCCCCC2CNC1 | 96.5
C-H: O=C(NC1CCC2C[CH]CCCC2CNC1)C1CNC1 + hydrogen atom, [H] | 96.3
C-H: O=C(NC1CCC2[CH]CCCCC2CNC1)C1CNC1 + hydrogen atom, [H] | 95.8
C-H: O=C(NC1CCC2CCCCCC2CNC1)C1[CH]NC1 + hydrogen atom, [H] | 95.4
N-H: O=C(NC1CCC2CCCCCC2C[N]C1)C1CNC1 + hydrogen atom, [H] | 94.5
N-H: O=C(NC1CCC2CCCCCC2CNC1)C1C[N]C1 + hydrogen atom, [H] | 94.1
C-H: O=C(NC1CCC2CCCCCC2CNC1)[C]1CNC1 + hydrogen atom, [H] | 93.5
C-H: O=C(NC1CC[C]2CCCCCC2CNC1)C1CNC1 + hydrogen atom, [H] | 93.2
C-H: O=C(N[C]1CCC2CCCCCC2CNC1)C1CNC1 + hydrogen atom, [H] | 92.8
C-H: O=C(NC1CCC2CCCCC[C]2CNC1)C1CNC1 + hydrogen atom, [H] | 90.8
C-C: O=[C]NC1CCC2CCCCCC2CNC1 + [CH]1CNC1 | 90.0
C-H: O=C(NC1CCC2CCCCCC2[CH]NC1)C1CNC1 + hydrogen atom, [H] | 88.9

CC(=O)CC(C)(C)Cl:

C-H: [CH2]C(C)(Cl)CC(C)=O + hydrogen atom, [H] | 102.1
C-H: [CH2]C(=O)CC(C)(C)Cl + hydrogen atom, [H] | 96.2
C-H: CC(=O)[CH]C(C)(C)Cl + hydrogen atom, [H] | 94.0
C-C: C[C](Cl)CC(C)=O + methyl radical, [CH3] | 87.1
C-C: methyl radical, [CH3] + CC(C)(Cl)C[C]=O | 84.4
C-Cl: C[C](C)CC(C)=O + chlorine atom, [Cl] | 83.9
C-C: acetyl radical, C[C]=O + [CH2]C(C)(C)Cl | 82.3
C-C: [CH2]C(C)=O + C[C](C)Cl | 80.7

CC(C)(C)OC(O)c1ccccc1O:

C-O: CC(C)(C)OC(O)c1[c]cccc1 + hydroxyl radical, [OH] | 114.9
C-H: CC(C)(C)OC(O)c1ccc[c]c1O + hydrogen atom, [H] | 114.7
C-H: CC(C)(C)OC(O)c1c[c]ccc1O + hydrogen atom, [H] | 113.5
C-H: CC(C)(C)OC(O)c1[c]cccc1O + hydrogen atom, [H] | 112.7
C-H: CC(C)(C)OC(O)c1cc[c]cc1O + hydrogen atom, [H] | 112.6
O-H: CC(C)(C)OC([O])c1ccccc1O + hydrogen atom, [H] | 105.9
C-C: CC(C)(C)O[CH]O + Oc1[c]cccc1 | 103.4
C-H: [CH2]C(C)(C)OC(O)c1ccccc1O + hydrogen atom, [H] | 102.3
O-H: CC(C)(C)OC(O)c1ccccc1[O] + hydrogen atom, [H] | 88.8
C-C: methyl radical, [CH3] + C[C](C)OC(O)c1ccccc1O | 86.9
C-O: tert-butyl radical, C[C](C)C + [O]C(O)c1ccccc1O | 86.8
C-H: CC(C)(C)O[C](O)c1ccccc1O + hydrogen atom, [H] | 86.5
C-O: CC(C)(C)O[CH]c1ccccc1O + hydroxyl radical, [OH] | 85.9
C-O: CC(C)(C)[O] + O[CH]c1ccccc1O | 77.8

N#CCOc1cccc(C(=O)O)c1:

C-H: N#CCOc1cc[c]c(C(=O)O)c1 + hydrogen atom, [H] | 114.8
C-H: N#CCOc1[c]c(C(=O)O)ccc1 + hydrogen atom, [H] | 113.7
C-H: N#CCOc1c[c]cc(C(=O)O)c1 + hydrogen atom, [H] | 113.2
C-H: N#CCOc1[c]ccc(C(=O)O)c1 + hydrogen atom, [H] | 113.0
C-C: [C]#N + [CH2]Oc1cccc(C(=O)O)c1 | 112.9
O-H: N#CCOc1cccc(C([O])=O)c1 + hydrogen atom, [H] | 109.9
C-O: N#CCOc1cccc([C]=O)c1 + hydroxyl radical, [OH] | 109.7
C-C: N#CCOc1c[c]ccc1 + O=[C]O | 106.6
C-O: N#CC[O] + O=C(O)c1c[c]ccc1 | 102.4
C-H: N#C[CH]Oc1cccc(C(=O)O)c1 + hydrogen atom, [H] | 88.8
C-O: [CH2]C#N + [O]c1cccc(C(=O)O)c1 | 55.7

CC(=O)OC1CN1CC(=O)O:

O-H: CC(=O)OC1CN1CC([O])=O + hydrogen atom, [H] | 110.4
C-O: CC(=O)OC1CN1C[C]=O + hydroxyl radical, [OH] | 108.8
C-H: CC(=O)O[C]1CN1CC(=O)O + hydrogen atom, [H] | 107.0
C-H: CC(=O)OC1[CH]N1CC(=O)O + hydrogen atom, [H] | 104.9
C-H: [CH2]C(=O)OC1CN1CC(=O)O + hydrogen atom, [H] | 98.8
C-O: CC([O])=O + O=C(O)CN1[CH]C1 | 96.3
C-C: methyl radical, [CH3] + O=[C]OC1CN1CC(=O)O | 96.0
C-H: CC(=O)OC1CN1[CH]C(=O)O + hydrogen atom, [H] | 88.1
C-C: [CH2]N1CC1OC(C)=O + O=[C]O | 87.1
C-N: CC(=O)OC1C[N]1 + [CH2]C(=O)O | 77.5

CC(=O)Nc1oc(C)cc1C=O:

C-H: CC(=O)Nc1oc(C)[c]c1C=O + hydrogen atom, [H] | 120.4
C-N: CC([NH])=O + Cc1cc(C=O)[c]o1 | 119.1
C-C: CC(=O)Nc1o[c]cc1C=O + methyl radical, [CH3] | 115.3
C-C: CC(=O)Nc1[c]cc(C)o1 + formyl radical, [CH]=O | 110.3
C-H: [CH2]C(=O)Nc1oc(C)cc1C=O + hydrogen atom, [H] | 98.7
C-H: CC(=O)Nc1oc(C)cc1[C]=O + hydrogen atom, [H] | 92.4
C-C: methyl radical, [CH3] + Cc1cc(C=O)c(N[C]=O)o1 | 88.8
N-H: CC(=O)[N]c1oc(C)cc1C=O + hydrogen atom, [H] | 87.0
C-H: [CH2]c1cc(C=O)c(NC(C)=O)o1 + hydrogen atom, [H] | 86.4
C-N: acetyl radical, C[C]=O + Cc1cc(C=O)c([NH])o1 | 71.3